Enthalpies of isomers, calculated (gas phase, 298.15 K)

C15H13NO2 (±0.3 kcal/mol)

isomer: relative enthalpy (kcal/mol)
N#Cc1ccc([C@H]2C=C[C@H](CC(=O)O)C=C2)cc1: 0.0
N#Cc1ccc([C@H]2C=C[C@@H](CC(=O)O)C=C2)cc1: 0.0

C3H6N2O2 (±0.17 kcal/mol)

C/[N+]([O-])=C/C(N)=O: 0.0
C/[N+]([O-])=C\C(N)=O: 5.6

C10H15N3OS (±0.7 kcal/mol)

CSc1cnc(C(C)(C)C)c(C(N)=O)n1: 0.0
CO[C@@H]1CSc2nc(N(C)C)ncc2C1: 18.5
O[C@@H](c1cccnn1)[C@@H]1CNCCCS1: 43.8

C5H4F4O (±0.2 kcal/mol)

C=C(F)/C=C/OC(F)(F)F: 0.0
C=C(F)/C=C\OC(F)(F)F: 2.1